## Bond dissociation enthalpies, computed (gas phase, 298.15 K, ±0.5 kcal/mol)

### CS(=O)(=O)c1cccc2cc[nH]c12

bond: radicals formed; bond dissociation enthalpy (kcal/mol)
C-H: CS(=O)(=O)c1cccc2[c]c[nH]c12 + [H]; 120.2
C-H: CS(=O)(=O)c1cccc2c[c][nH]c12 + [H]; 119.5
C-H: CS(=O)(=O)c1[c]ccc2cc[nH]c12 + [H]; 114.7
C-H: CS(=O)(=O)c1c[c]cc2cc[nH]c12 + [H]; 113.6
C-H: CS(=O)(=O)c1cc[c]c2cc[nH]c12 + [H]; 113.1
C-H: [CH2]S(=O)(=O)c1cccc2cc[nH]c12 + [H]; 104.1
N-H: CS(=O)(=O)c1cccc2c1[N]C=C2 + [H]; 98.6
C-S: C[S](=O)=O + [c]1cccc2cc[nH]c12; 88.1
C-S: [CH3] + O=[S](=O)c1cccc2cc[nH]c12; 72.1

### C#Cc1ccncc1C#C

C-C: C#Cc1[c]cncc1 + [C]#C; 140.6
C-C: [C]#C + C#Cc1[c]ccnc1; 139.3
C-H: [C]#Cc1ccncc1C#C + [H]; 134.0
C-H: [C]#Cc1cnccc1C#C + [H]; 131.8
C-H: C#Cc1[c]cncc1C#C + [H]; 114.6
C-H: C#Cc1[c]nccc1C#C + [H]; 108.5
C-H: C#Cc1c[c]ncc1C#C + [H]; 108.1